# Isomers (calculated, gas phase, 298.15 K, machine-learned potential, ±0.2 kcal/mol)

## C8H15NO

isomer,ΔH relative to the lowest isomer listed (kcal/mol)
CC(C)(C)C/N=C/CC=O,0.0
CC(C)(C)C/N=C\CC=O,3.4

## C10H14O2S

isomer,ΔH relative to the lowest isomer listed (kcal/mol)
C=C(C)[C@@H](O)[C@@H](O)Cc1cccs1,0.0
C=C(C)[C@@H](O)[C@H](O)Cc1cccs1,0.6

## C6H9OP

isomer,ΔH relative to the lowest isomer listed (kcal/mol)
CP(C)/C=C/C=C=O,0.0
CC#C[P@@H]CC(C)=O,9.2
CP(C)C=C=CC=O,10.0
CP(C)C#CCC=O,12.9
C#CC[P@@H]CC(C)=O,15.3
C#CCC(=O)P(C)C,15.7
CP(C)CC#CC=O,15.9
CP(C)C1=C[C@@H]1C=O,27.4